Conformers, computed (isolated molecules, atoms numbered as in the SMILES, hydrogens last, from a machine-learned potential, ±0.1 kcal/mol):

O=C1C[C@@H](C(F)(F)F)CCN1Cc1ccccc1:

conformer: shape | energy above the lowest (kcal/mol)
1: C3-C4-C5-F6 63°; C10-N11-C12-C13 -67°; N11-C12-C13-C14 -66° | 0.00
2: C3-C4-C5-F6 -177°; C10-N11-C12-C13 76°; N11-C12-C13-C14 65° | 0.04
3: C3-C4-C5-F6 -68°; C10-N11-C12-C13 66°; N11-C12-C13-C14 -112° | 1.18

O=C1C[C@@H](C(F)(F)F)CCN1S:

1: C3-C4-C5-F6 63°; C10-N11-S12-H20 -163° | 0.00
2: C3-C4-C5-F6 -177°; C10-N11-S12-H20 94° | 1.52
3: C3-C4-C5-F6 179°; C10-N11-S12-H20 -166° | 3.56

O=C1C[C@@H](C2CC2)CCN1Br:

conformer: shape; energy above the lowest (kcal/mol)
1: C3-C4-C5-C6 -154°; 0.00
2: C3-C4-C5-C6 -24°; 1.58
3: C3-C4-C5-C6 -153°; 3.23
4: C3-C4-C5-C6 153°; 4.52

O=C1C[C@@H](C2CC2)CCN1C1CC1:

conformer: shape | energy above the lowest (kcal/mol)
1: C3-C4-C5-C6 -83°; C9-N10-C11-C12 134° | 0.00
2: C3-C4-C5-C6 -159°; C9-N10-C11-C12 -66° | 0.67
3: C3-C4-C5-C6 -83°; C9-N10-C11-C12 -57° | 0.87
4: C3-C4-C5-C6 -158°; C9-N10-C11-C12 127° | 1.38
5: C3-C4-C5-C6 -81°; C9-N10-C11-C12 -65° | 2.63

O=C1C[C@@H](C2CC2)CCN1CO:

1: C3-C4-C5-C6 -152°; C9-N10-C11-O12 -91°; N10-C11-O12-H27 -70°; hydrogen bond O12-H···O1 2.25 Å | 0.00
2: C3-C4-C5-C6 -88°; C9-N10-C11-O12 91°; N10-C11-O12-H27 70°; hydrogen bond O12-H···O1 2.23 Å | 0.46
3: C3-C4-C5-C6 -88°; C9-N10-C11-O12 -107°; N10-C11-O12-H27 -67°; hydrogen bond O12-H···O1 2.21 Å | 1.12
4: C3-C4-C5-C6 -51°; C9-N10-C11-O12 93°; N10-C11-O12-H27 70°; hydrogen bond O12-H···O1 2.23 Å | 1.36
5: C3-C4-C5-C6 -25°; C9-N10-C11-O12 -91°; N10-C11-O12-H27 -70°; hydrogen bond O12-H···O1 2.24 Å | 1.53

O=C1C[C@@H](CO)CCN1:

1: C3-C4-C5-O6 -176°; C4-C5-O6-H15 179° | 0.00
2: C3-C4-C5-O6 -177°; C4-C5-O6-H15 71° | 0.31
3: C3-C4-C5-O6 64°; C4-C5-O6-H15 -176° | 0.43
4: C3-C4-C5-O6 -60°; C4-C5-O6-H15 177° | 0.72
5: C3-C4-C5-O6 64°; C4-C5-O6-H15 -79° | 0.78